## Bond strengths (calculated, isolated molecules, 298.15 K, some bonds left out, ±0.02 eV)

### O=NOCC(O)CS

{"bond": "N-O", "radicals_formed": "[N]=O + [O]CC(O)CS", "bond_dissociation_enthalpy_ev": 1.751}
{"bond": "C-O", "radicals_formed": "[O]N=O + [CH2]C(O)CS", "bond_dissociation_enthalpy_ev": 2.580}
{"bond": "C-C", "radicals_formed": "[CH2]ON=O + O[CH]CS", "bond_dissociation_enthalpy_ev": 3.597}
{"bond": "C-O", "radicals_formed": "O=NOC[CH]CS + [OH] (hydroxyl radical)", "bond_dissociation_enthalpy_ev": 4.136}
{"bond": "C-C", "radicals_formed": "O=NOC[CH]O + [CH2]S", "bond_dissociation_enthalpy_ev": 3.506}
{"bond": "C-S", "radicals_formed": "[CH2]C(O)CON=O + [SH] (sulfanyl radical)", "bond_dissociation_enthalpy_ev": 3.270}
{"bond": "C-H", "radicals_formed": "O=NOC[C](O)CS + [H] (hydrogen atom)", "bond_dissociation_enthalpy_ev": 4.035}
{"bond": "O-H", "radicals_formed": "[O]C(CS)CON=O + [H] (hydrogen atom)", "bond_dissociation_enthalpy_ev": 4.673}
{"bond": "C-H", "radicals_formed": "O=NOCC(O)[CH]S + [H] (hydrogen atom)", "bond_dissociation_enthalpy_ev": 4.146}
{"bond": "S-H", "radicals_formed": "O=NOCC(O)C[S] + [H] (hydrogen atom)", "bond_dissociation_enthalpy_ev": 3.763}

### ONc1ncc[nH]1

{"bond": "N-O", "radicals_formed": "[OH] (hydroxyl radical) + [NH]c1ncc[nH]1", "bond_dissociation_enthalpy_ev": 1.869}
{"bond": "C-N", "radicals_formed": "[NH]O + [c]1ncc[nH]1", "bond_dissociation_enthalpy_ev": 3.921}
{"bond": "O-H", "radicals_formed": "[O]Nc1ncc[nH]1 + [H] (hydrogen atom)", "bond_dissociation_enthalpy_ev": 3.100}
{"bond": "N-H", "radicals_formed": "O[N]c1ncc[nH]1 + [H] (hydrogen atom)", "bond_dissociation_enthalpy_ev": 3.180}
{"bond": "C-H", "radicals_formed": "ONc1n[c]c[nH]1 + [H] (hydrogen atom)", "bond_dissociation_enthalpy_ev": 5.115}
{"bond": "C-H", "radicals_formed": "ONc1nc[c][nH]1 + [H] (hydrogen atom)", "bond_dissociation_enthalpy_ev": 5.232}
{"bond": "N-H", "radicals_formed": "ONC1=NC=C[N]1 + [H] (hydrogen atom)", "bond_dissociation_enthalpy_ev": 3.610}